# Enthalpies of homolysis (calculated, gas phase, 298.15 K, from a machine-learned potential, ±0.6 kcal/mol)

## O=Cc1cccc(S(=O)(=O)NCC2CC2)c1

bond	radicals formed	enthalpy of homolysis (kcal/mol)
C-C	formyl radical ([CH]=O) + O=S(=O)(NCC1CC1)c1c[c]ccc1	98.6
C-S	O=Cc1c[c]ccc1 + O=[S](=O)NCC1CC1	84.5
N-S	O=Cc1cccc([S](=O)=O)c1 + [NH]CC1CC1	75.5
C-N	[NH]S(=O)(=O)c1cccc(C=O)c1 + [CH2]C1CC1	90.8
C-C	[CH2]NS(=O)(=O)c1cccc(C=O)c1 + [CH]1CC1	95.2
C-H	O=[C]c1cccc(S(=O)(=O)NCC2CC2)c1 + hydrogen atom ([H])	91.5
C-H	O=Cc1[c]ccc(S(=O)(=O)NCC2CC2)c1 + hydrogen atom ([H])	114.1
C-H	O=Cc1c[c]cc(S(=O)(=O)NCC2CC2)c1 + hydrogen atom ([H])	113.3
C-H	O=Cc1cc[c]c(S(=O)(=O)NCC2CC2)c1 + hydrogen atom ([H])	114.4
N-H	O=Cc1cccc(S(=O)(=O)[N]CC2CC2)c1 + hydrogen atom ([H])	101.7
C-H	O=Cc1cccc(S(=O)(=O)N[CH]C2CC2)c1 + hydrogen atom ([H])	93.6
C-H	O=Cc1cccc(S(=O)(=O)NC[C]2CC2)c1 + hydrogen atom ([H])	108.0
C-H	O=Cc1cccc(S(=O)(=O)NCC2[CH]C2)c1 + hydrogen atom ([H])	109.4
C-H	O=Cc1[c]c(S(=O)(=O)NCC2CC2)ccc1 + hydrogen atom ([H])	114.9

## O=S(=O)(NCBr)c1cccc(-c2ccccc2)c1

bond	radicals formed	enthalpy of homolysis (kcal/mol)
N-S	O=[S](=O)c1cccc(-c2ccccc2)c1 + [NH]CBr	74.5
C-N	[NH]S(=O)(=O)c1cccc(-c2ccccc2)c1 + [CH2]Br	89.9
C-Br	[CH2]NS(=O)(=O)c1cccc(-c2ccccc2)c1 + bromine atom ([Br])	66.7
C-S	O=[S](=O)NCBr + [c]1cccc(-c2ccccc2)c1	86.3
C-C	O=S(=O)(NCBr)c1c[c]ccc1 + phenyl radical ([c]1ccccc1)	119.0
N-H	O=S(=O)([N]CBr)c1cccc(-c2ccccc2)c1 + hydrogen atom ([H])	105.5
C-H	O=S(=O)(N[CH]Br)c1cccc(-c2ccccc2)c1 + hydrogen atom ([H])	96.4
C-H	O=S(=O)(NCBr)c1[c]ccc(-c2ccccc2)c1 + hydrogen atom ([H])	115.2
C-H	O=S(=O)(NCBr)c1c[c]cc(-c2ccccc2)c1 + hydrogen atom ([H])	113.3
C-H	O=S(=O)(NCBr)c1cc[c]c(-c2ccccc2)c1 + hydrogen atom ([H])	113.0
C-H	O=S(=O)(NCBr)c1cccc(-c2[c]cccc2)c1 + hydrogen atom ([H])	112.8
C-H	O=S(=O)(NCBr)c1cccc(-c2c[c]ccc2)c1 + hydrogen atom ([H])	112.9
C-H	O=S(=O)(NCBr)c1cccc(-c2cc[c]cc2)c1 + hydrogen atom ([H])	113.2
C-H	O=S(=O)(NCBr)c1[c]c(-c2ccccc2)ccc1 + hydrogen atom ([H])	113.9

## O=S(=O)(NCBr)c1cccc(Br)c1

bond	radicals formed	enthalpy of homolysis (kcal/mol)
N-S	O=[S](=O)c1cccc(Br)c1 + [NH]CBr	74.8
C-N	[NH]S(=O)(=O)c1cccc(Br)c1 + [CH2]Br	90.1
C-Br	[CH2]NS(=O)(=O)c1cccc(Br)c1 + bromine atom ([Br])	66.7
C-S	O=[S](=O)NCBr + Brc1c[c]ccc1	85.1
C-Br	O=S(=O)(NCBr)c1c[c]ccc1 + bromine atom ([Br])	81.7
N-H	O=S(=O)([N]CBr)c1cccc(Br)c1 + hydrogen atom ([H])	105.9
C-H	O=S(=O)(N[CH]Br)c1cccc(Br)c1 + hydrogen atom ([H])	96.6
C-H	O=S(=O)(NCBr)c1[c]ccc(Br)c1 + hydrogen atom ([H])	114.9
C-H	O=S(=O)(NCBr)c1c[c]cc(Br)c1 + hydrogen atom ([H])	113.4
C-H	O=S(=O)(NCBr)c1cc[c]c(Br)c1 + hydrogen atom ([H])	114.4
C-H	O=S(=O)(NCBr)c1[c]c(Br)ccc1 + hydrogen atom ([H])	115.5

## O=S(=O)(NCBr)c1cccc(O)c1

bond	radicals formed	enthalpy of homolysis (kcal/mol)
N-S	O=[S](=O)c1cccc(O)c1 + [NH]CBr	74.5
C-N	[NH]S(=O)(=O)c1cccc(O)c1 + [CH2]Br	92.3
C-Br	[CH2]NS(=O)(=O)c1cccc(O)c1 + bromine atom ([Br])	66.8
C-S	O=[S](=O)NCBr + Oc1c[c]ccc1	86.1
C-O	O=S(=O)(NCBr)c1c[c]ccc1 + hydroxyl radical ([OH])	112.2
N-H	O=S(=O)([N]CBr)c1cccc(O)c1 + hydrogen atom ([H])	105.6
C-H	O=S(=O)(N[CH]Br)c1cccc(O)c1 + hydrogen atom ([H])	96.6
C-H	O=S(=O)(NCBr)c1[c]ccc(O)c1 + hydrogen atom ([H])	115.3
C-H	O=S(=O)(NCBr)c1c[c]cc(O)c1 + hydrogen atom ([H])	113.3
C-H	O=S(=O)(NCBr)c1cc[c]c(O)c1 + hydrogen atom ([H])	115.3
O-H	[O]c1cccc(S(=O)(=O)NCBr)c1 + hydrogen atom ([H])	90.0
C-H	O=S(=O)(NCBr)c1[c]c(O)ccc1 + hydrogen atom ([H])	115.3

## O=S(=O)(NCBr)c1cccc(S)c1

bond	radicals formed	enthalpy of homolysis (kcal/mol)
N-S	O=[S](=O)c1cccc(S)c1 + [NH]CBr	74.6
C-N	[NH]S(=O)(=O)c1cccc(S)c1 + [CH2]Br	92.4
C-Br	[CH2]NS(=O)(=O)c1cccc(S)c1 + bromine atom ([Br])	66.7
C-S	O=[S](=O)NCBr + Sc1c[c]ccc1	85.7
C-S	O=S(=O)(NCBr)c1c[c]ccc1 + sulfanyl radical ([SH])	88.1
N-H	O=S(=O)([N]CBr)c1cccc(S)c1 + hydrogen atom ([H])	105.3
C-H	O=S(=O)(N[CH]Br)c1cccc(S)c1 + hydrogen atom ([H])	96.5
C-H	O=S(=O)(NCBr)c1[c]ccc(S)c1 + hydrogen atom ([H])	115.0
C-H	O=S(=O)(NCBr)c1c[c]cc(S)c1 + hydrogen atom ([H])	113.3
C-H	O=S(=O)(NCBr)c1cc[c]c(S)c1 + hydrogen atom ([H])	113.4
S-H	O=S(=O)(NCBr)c1cccc([S])c1 + hydrogen atom ([H])	81.8
C-H	O=S(=O)(NCBr)c1[c]c(S)ccc1 + hydrogen atom ([H])	114.5

## O=S(=O)(NCBr)c1ccccc1

bond	radicals formed	enthalpy of homolysis (kcal/mol)
N-S	O=[S](=O)c1ccccc1 + [NH]CBr	74.3
C-N	[NH]S(=O)(=O)c1ccccc1 + [CH2]Br	89.8
C-Br	[CH2]NS(=O)(=O)c1ccccc1 + bromine atom ([Br])	66.6
C-S	O=[S](=O)NCBr + phenyl radical ([c]1ccccc1)	85.9
N-H	O=S(=O)([N]CBr)c1ccccc1 + hydrogen atom ([H])	105.1
C-H	O=S(=O)(N[CH]Br)c1ccccc1 + hydrogen atom ([H])	96.4
C-H	O=S(=O)(NCBr)c1[c]cccc1 + hydrogen atom ([H])	114.2
C-H	O=S(=O)(NCBr)c1c[c]ccc1 + hydrogen atom ([H])	113.3
C-H	O=S(=O)(NCBr)c1cc[c]cc1 + hydrogen atom ([H])	113.1

## O=S(=O)(NCC(F)(F)F)c1cccc(Br)c1

bond	radicals formed	enthalpy of homolysis (kcal/mol)
N-S	O=[S](=O)c1cccc(Br)c1 + [NH]CC(F)(F)F	74.0
C-N	[NH]S(=O)(=O)c1cccc(Br)c1 + [CH2]C(F)(F)F	89.6
C-C	[CH2]NS(=O)(=O)c1cccc(Br)c1 + F[C](F)F	93.3
C-F	O=S(=O)(NC[C](F)F)c1cccc(Br)c1 + fluorine atom ([F])	126.9
C-S	O=[S](=O)NCC(F)(F)F + Brc1c[c]ccc1	84.3
C-Br	O=S(=O)(NCC(F)(F)F)c1c[c]ccc1 + bromine atom ([Br])	81.7
N-H	O=S(=O)([N]CC(F)(F)F)c1cccc(Br)c1 + hydrogen atom ([H])	102.3
C-H	O=S(=O)(N[CH]C(F)(F)F)c1cccc(Br)c1 + hydrogen atom ([H])	95.9
C-H	O=S(=O)(NCC(F)(F)F)c1[c]ccc(Br)c1 + hydrogen atom ([H])	114.8
C-H	O=S(=O)(NCC(F)(F)F)c1c[c]cc(Br)c1 + hydrogen atom ([H])	113.4
C-H	O=S(=O)(NCC(F)(F)F)c1cc[c]c(Br)c1 + hydrogen atom ([H])	114.5
C-H	O=S(=O)(NCC(F)(F)F)c1[c]c(Br)ccc1 + hydrogen atom ([H])	115.4

## O=S(=O)(NCC(F)(F)F)c1cccc(C2CC2)c1

bond	radicals formed	enthalpy of homolysis (kcal/mol)
N-S	O=[S](=O)c1cccc(C2CC2)c1 + [NH]CC(F)(F)F	72.8
C-N	[NH]S(=O)(=O)c1cccc(C2CC2)c1 + [CH2]C(F)(F)F	88.5
C-C	[CH2]NS(=O)(=O)c1cccc(C2CC2)c1 + F[C](F)F	92.6
C-F	O=S(=O)(NC[C](F)F)c1cccc(C2CC2)c1 + fluorine atom ([F])	126.8
C-S	O=[S](=O)NCC(F)(F)F + [c]1cccc(C2CC2)c1	84.8
C-C	O=S(=O)(NCC(F)(F)F)c1c[c]ccc1 + [CH]1CC1	112.9
N-H	O=S(=O)([N]CC(F)(F)F)c1cccc(C2CC2)c1 + hydrogen atom ([H])	104.7
C-H	O=S(=O)(N[CH]C(F)(F)F)c1cccc(C2CC2)c1 + hydrogen atom ([H])	95.5
C-H	O=S(=O)(NCC(F)(F)F)c1[c]ccc(C2CC2)c1 + hydrogen atom ([H])	114.5
C-H	O=S(=O)(NCC(F)(F)F)c1c[c]cc(C2CC2)c1 + hydrogen atom ([H])	113.1
C-H	O=S(=O)(NCC(F)(F)F)c1cc[c]c(C2CC2)c1 + hydrogen atom ([H])	113.4
C-H	O=S(=O)(NCC(F)(F)F)c1cccc([C]2CC2)c1 + hydrogen atom ([H])	97.1
C-H	O=S(=O)(NCC(F)(F)F)c1cccc(C2[CH]C2)c1 + hydrogen atom ([H])	107.4
C-H	O=S(=O)(NCC(F)(F)F)c1[c]c(C2CC2)ccc1 + hydrogen atom ([H])	114.7